# Computed deprotonation enthalpy by substituent (gas phase, 298.15 K, machine-learned potential, ±2 kJ/mol)

substituent	molecule	product	deprotonation enthalpy (kJ/mol)
carbamoyl	CS(=O)COCOCC(N)=O	CS(=O)[CH-]OCOCC(N)=O	1503.8
aminomethyl	CS(=O)COCOCCN	CS(=O)[CH-]OCOCCN	1560.9
methoxycarbonyl	COC(=O)COCOCS(C)=O	COC(=O)COCO[CH-]S(C)=O	1540.9
4-pyridyl	CS(=O)COCOCc1ccncc1	CS(=O)[CH-]OCOCc1ccncc1	1531.4
2-thienyl	CS(=O)COCOCc1cccs1	CS(=O)[CH-]OCOCc1cccs1	1546.0
methoxymethyl	COCCOCOCS(C)=O	COCCOCO[CH-]S(C)=O	1547.6
H	COCOCS(C)=O	COCO[CH-]S(C)=O	1568.6